Computed isomers (isolated molecules, 298.15 K)

**C7H13NO2 (±0.5 kcal/mol)**

isomer: ΔH relative to the lowest isomer listed (kcal/mol)
CC(=O)CC[C@H](C)C(N)=O: 0.0
CC(=O)NCC(C)(C)C=O: 8.2
CCC/N=C/CC(=O)OC: 27.0
C=CC[C@H](N)CC(=O)OC: 27.6
O=C[C@H]1CCC[C@@H](CO)N1: 28.4
CC(=O)ON1CCCCC1: 42.9
C=C[C@H](N/C=C\OC)OC: 73.0
ON1CCO[C@H](C2CC2)C1: 82.9

**C5H9N3O4 (±0.2 kcal/mol)**

O=[N+]([O-])[C@H]1CCCN[C@H]1[N+](=O)[O-]: 0.0
O=[N+]([O-])[C@H]1CCCN[C@@H]1[N+](=O)[O-]: 2.1

**C9H16N2S (±0.2 kcal/mol)**

C1CC[C@]23CCN[C@H]2SN[C@@H]3C1: 0.0
C1CC[C@]23CCN[C@H]2SN[C@H]3C1: 2.6
C1CC[C@]23CCN[C@@H]2SN[C@@H]3C1: 16.1
C1CC[C@]23CCN[C@@H]2SN[C@H]3C1: 38.4

**C10H20N2O2S2 (±0.3 kcal/mol)**

O=S(=O)(N[C@H]1CCCSCC1)[C@H]1CCCN1: 0.0
O=S(=O)(N[C@H]1CCCSCC1)[C@@H]1CCCN1: 1.8

**C10H14FNO2 (±0.6 kcal/mol)**

CO[C@](O)(CCF)c1ccc(N)cc1: 0.0
CO[C@](O)(CF)Cc1ccc(N)cc1: 1.5
COC(N)(Cc1ccc(F)cc1)OC: 10.5
Nc1ccc(COCOCCF)cc1: 15.9
CN[C@H](F)c1ccc(C(C)(C)C=O)o1: 17.7
NCCOCOCc1ccc(F)cc1: 19.3

**C13H11F3 (±0.3 kcal/mol)**

C=C/C=C/C=C/c1ccc(C(F)(F)F)cc1: 0.0
C=C/C=C\C=C\c1ccc(C(F)(F)F)cc1: 1.6
C=C/C=C/C=C\c1ccc(C(F)(F)F)cc1: 2.4
C=C/C=C\C=C/c1ccc(C(F)(F)F)cc1: 4.1

**C7H9F3O3 (±0.2 kcal/mol)**

O=C(/C=C/CCO)OCC(F)(F)F: 0.0
O=C(/C=C\CCO)OCC(F)(F)F: 0.2

**C13H19N (±0.2 kcal/mol)**

N[C@@H]1CC[C@@H](Cc2ccccc2)CC1: 0.0
N[C@@H]1CC[C@H](Cc2ccccc2)CC1: 6.2